Reaction enthalpies from bond strengths (calculated, gas phase, 298.15 K, bond dissociation enthalpies in kJ/mol, ±2 kJ/mol)

CCOC(=O)COC + Cl (hydrogen chloride) -> COCCl + CCOC=O; broken C-C in CCOC(=O)COC 365, Cl-H in Cl (hydrogen chloride) 431; formed C-Cl in COCCl 349, C-H in CCOC=O 414; ΔH 796 - 763 = 33 kJ/mol

O=Cc1ccc(O)cn1 + ClCl (chlorine) -> O=CCl + Oc1ccc(Cl)nc1; broken C-C in O=Cc1ccc(O)cn1 401, Cl-Cl in ClCl (chlorine) 242; formed C-Cl in O=CCl 347, C-Cl in Oc1ccc(Cl)nc1 391; ΔH 643 - 738 = -95 kJ/mol

FC(F)N1CCCC1 + Cl (hydrogen chloride) -> FC(F)N1CCC(Cl)C1 + [H][H] (hydrogen); broken C-H in FC(F)N1CCCC1 408, Cl-H in Cl (hydrogen chloride) 431; formed C-Cl in FC(F)N1CCC(Cl)C1 342, H-H in [H][H] (hydrogen) 435; ΔH 839 - 777 = 62 kJ/mol

CC(C)(C)c1cnc(C2CC2)cn1 + S (hydrogen sulfide) -> Sc1cnc(C2CC2)cn1 + CC(C)C (isobutane); broken C-C in CC(C)(C)c1cnc(C2CC2)cn1 405, S-H in S (hydrogen sulfide) 380; formed C-S in Sc1cnc(C2CC2)cn1 355, C-H in CC(C)C (isobutane) 405; ΔH 785 - 760 = 25 kJ/mol